Bond dissociation enthalpies of CC(=O)c1cccc(C)c1C (computed, gas phase, 298.15 K, from a machine-learned potential, ±0.5 kcal/mol)

bond	radicals formed	bond dissociation enthalpy (kcal/mol)
C-H	CC(=O)c1c[c]cc(C)c1C + [H]	112.9
C-H	CC(=O)c1cc[c]c(C)c1C + [H]	112.3
C-H	CC(=O)c1[c]ccc(C)c1C + [H]	111.3
C-C	CC(=O)c1ccc[c]c1C + [CH3]	101.8
C-C	CC(=O)c1[c]c(C)ccc1 + [CH3]	98.8
C-H	[CH2]C(=O)c1cccc(C)c1C + [H]	95.6
C-C	C[C]=O + Cc1[c]cccc1C	94.0
C-H	[CH2]c1cccc(C(C)=O)c1C + [H]	90.3
C-H	[CH2]c1c(C)cccc1C(C)=O + [H]	89.0
C-C	[CH3] + Cc1cccc([C]=O)c1C	81.4